# Deprotonation enthalpies, computed (isolated molecules, 298.15 K, ±0.6 kcal/mol)

## C=Cc1cc2cccc(-c3ccccc3)c2[nH]1

ion formed	atom	deprotonation enthalpy (kcal/mol)
C=Cc1cc2cccc(-c3ccccc3)c2[n-]1	N	343.5

## C=Cc1cc2cccc(C#N)c2[nH]1

ion formed	atom	deprotonation enthalpy (kcal/mol)
C=Cc1cc2cccc(C#N)c2[n-]1	N	336.9

## C=Cc1cc2cccc(C(C)(C)C)c2[nH]1

ion formed	atom	deprotonation enthalpy (kcal/mol)
C=Cc1cc2cccc(C(C)(C)C)c2[n-]1	N	343.3

## C=Cc1cc2cccc(C(C)C)c2[nH]1

ion formed	atom	deprotonation enthalpy (kcal/mol)
C=Cc1cc2cccc(C(C)C)c2[n-]1	N	344.1